**Proton affinities of Sc1ccc2ccc(Br)cc2n1 (calculated, isolated molecules, 298.15 K, ±2 kJ/mol)**

ion formed	atom	proton affinity (kJ/mol)
Sc1ccc2ccc(Br)cc2[nH+]1	N	930
[SH2+]c1ccc2ccc(Br)cc2n1	S	780